Conformers of C#CCNS(=O)(=O)CO (calculated, isolated molecules, atoms numbered as in the SMILES, hydrogens last, ±0.1 kcal/mol):

conformer: shape, energy above the lowest (kcal/mol)
- 1: C2-C3-N4-S5 174°; C3-N4-S5-O6 -177°; N4-S5-C8-O9 63°; S5-C8-O9-H16 59°, 0.00
- 2: C2-C3-N4-S5 158°; C3-N4-S5-O6 11°; N4-S5-C8-O9 -67°; S5-C8-O9-H16 -55°, 0.86
- 3: C2-C3-N4-S5 -82°; C3-N4-S5-O6 -18°; N4-S5-C8-O9 54°; S5-C8-O9-H16 -62°, 1.02
- 4: C2-C3-N4-S5 84°; C3-N4-S5-O6 174°; N4-S5-C8-O9 -168°; S5-C8-O9-H16 54°, 1.38
- 5: C2-C3-N4-S5 172°; C3-N4-S5-O6 13°; N4-S5-C8-O9 166°; S5-C8-O9-H16 -53°, 2.05